**Effects of one substituent, calculated (gas phase, 298.15 K, machine-learned potential, ±0.5 kcal/mol)**

Bond dissociation enthalpy:

substituent	molecule	product	bond dissociation enthalpy (kcal/mol)
bromo	O=C(OCBr)OCc1ccco1	O=C(O[CH]c1ccco1)OCBr + [H]	87.0
methylthio	CSCOC(=O)OCc1ccco1	CSCOC(=O)O[CH]c1ccco1 + [H]	86.6
hydroxymethyl	O=C(OCCO)OCc1ccco1	O=C(O[CH]c1ccco1)OCCO + [H]	86.2
4-fluorophenyl	O=C(OCc1ccc(F)cc1)OCc1ccco1	O=C(O[CH]c1ccco1)OCc1ccc(F)cc1 + [H]	86.4
dimethylphosphino	CP(C)COC(=O)OCc1ccco1	CP(C)COC(=O)O[CH]c1ccco1 + [H]	88.0
H	COC(=O)OCc1ccco1	COC(=O)O[CH]c1ccco1 + [H]	86.4

Oxidation of the C(=O)-H group with hydrogen peroxide with OO:

substituent	molecule	product	reaction enthalpy (kcal/mol)
4-pyridyl	C=C(C)CC(C=O)c1ccncc1	C=C(C)CC(C(=O)O)c1ccncc1 + O	-88.2
4-methylphenyl	C=C(C)CC(C=O)c1ccc(C)cc1	C=C(C)CC(C(=O)O)c1ccc(C)cc1 + O	-87.9
trifluoromethoxy	C=C(C)CC(C=O)OC(F)(F)F	C=C(C)CC(OC(F)(F)F)C(=O)O + O	-86.5
cyclopropyl	C=C(C)CC(C=O)C1CC1	C=C(C)CC(C(=O)O)C1CC1 + O	-88.8
H	C=C(C)CCC=O	C=C(C)CCC(=O)O + O	-88.7
propargyl	C#CCC(C=O)CC(=C)C	C#CCC(CC(=C)C)C(=O)O + O	-88.3

Proton affinity:

substituent	molecule	product	proton affinity (kcal/mol)
H	O=CC(=O)Cc1ccccc1	O=CC(=[OH+])Cc1ccccc1	192.3
dimethylamino	CN(C)C(=O)C(=O)Cc1ccccc1	CN(C)C(=O)C(=[OH+])Cc1ccccc1	200.1
trifluoromethyl	O=C(Cc1ccccc1)C(=O)C(F)(F)F	O=C(C(=[OH+])Cc1ccccc1)C(F)(F)F	184.9
methyl	CC(=O)C(=O)Cc1ccccc1	CC(=O)C(=[OH+])Cc1ccccc1	195.5
trifluoromethoxy	O=C(Cc1ccccc1)C(=O)OC(F)(F)F	O=C(OC(F)(F)F)C(=[OH+])Cc1ccccc1	188.3
methylthio	CSC(=O)C(=O)Cc1ccccc1	CSC(=O)C(=[OH+])Cc1ccccc1	197.5
isopropyl	CC(C)C(=O)C(=O)Cc1ccccc1	CC(C)C(=O)C(=[OH+])Cc1ccccc1	197.2